**Proton affinities of CC(C)CBC(=O)O, computed (gas phase, 298.15 K, ±0.5 kcal/mol)**

{"ion_formed": "CC(C)CBC(O)=[OH+]", "atom": "O", "proton_affinity_kcal_per_mol": 191.6}